# Computed reaction enthalpies from bond strengths (gas phase, 298.15 K, bond dissociation enthalpies in kJ/mol, ±2 kJ/mol)

C=CCS(=O)(=O)NC[N+](=O)[O-] + chloromethane, CCl → nitromethane, C[N+](=O)[O-] + C=CCS(=O)(=O)NCCl; broken N-C in C=CCS(=O)(=O)NC[N+](=O)[O-] 234.2, C-Cl in chloromethane, CCl 349.7; formed N-C in nitromethane, C[N+](=O)[O-] 253.2, C-Cl in C=CCS(=O)(=O)NCCl 334.4; ΔH 583.9 - 587.6 = -3.7 kJ/mol